Vibrations, computed (isolated molecules, harmonic)

CC(C)(C)ON[C@@H]1[C@H](C(=O)O)CCC[C@H]1Cl, C11H20ClNO3

Frequencies (harmonic, cm-1): 29, 40, 55, 71, 100, 135, 145, 164, 190, 206, 239, 253, 266, 269, 295, 327, 330, 346, 372, 386, 424, 458, 471, 473, 534, 583, 598, 666, 677, 728, 743, 773, 831, 860, 890, 906, 926, 928, 934, 946, 960, 963, 1033, 1041, 1044, 1056, 1059, 1084, 1119, 1135, 1162, 1189, 1202, 1236, 1239, 1267, 1277, 1288, 1298, 1305, 1338, 1347, 1366, 1372, 1390, 1394, 1395, 1402, 1403, 1420, 1431, 1474, 1478, 1491, 1494, 1494, 1501, 1504, 1505, 1510, 1530, 1797, 3023, 3037, 3040, 3043, 3045, 3046, 3057, 3059, 3091, 3106, 3109, 3113, 3119, 3124, 3127, 3131, 3136, 3137, 3460, 3768
Zero-point energy: 815.4 kJ/mol
Entropy at 298.15 K (vibrations below 60 cm^-1 counted as 60): 550.5 J/(mol K)
Rotational constants (GHz): 0.567, 0.348, 0.269

CCc1ccc(OC)c2ccccc12, C13H14O

Frequencies (harmonic, cm-1): 72, 92, 104, 142, 178, 205, 213, 241, 277, 303, 372, 413, 430, 465, 478, 495, 527, 603, 633, 650, 710, 733, 777, 793, 799, 810, 828, 880, 929, 954, 978, 1000, 1010, 1045, 1052, 1092, 1110, 1126, 1175, 1179, 1184, 1192, 1224, 1249, 1268, 1288, 1304, 1356, 1378, 1412, 1424, 1429, 1462, 1480, 1502, 1503, 1504, 1505, 1517, 1519, 1557, 1636, 1645, 1672, 3022, 3038, 3043, 3081, 3091, 3116, 3120, 3157, 3169, 3182, 3196, 3208, 3220, 3222
Zero-point energy: 621.7 kJ/mol
Entropy at 298.15 K (vibrations below 60 cm^-1 counted as 60): 452.9 J/(mol K)
Rotational constants (GHz): 0.958, 0.617, 0.390

CC(=O)CCN(C)C(=O)CCF, C8H14FNO2

Frequencies (harmonic, cm-1): 36, 64, 78, 85, 110, 120, 124, 147, 166, 180, 210, 316, 347, 388, 415, 429, 513, 522, 582, 615, 636, 765, 804, 823, 886, 930, 972, 1015, 1051, 1058, 1088, 1090, 1104, 1145, 1149, 1176, 1234, 1237, 1270, 1309, 1321, 1322, 1370, 1393, 1405, 1423, 1454, 1466, 1475, 1478, 1485, 1490, 1494, 1506, 1525, 1540, 1708, 1762, 3034, 3042, 3052, 3057, 3067, 3091, 3098, 3110, 3114, 3117, 3145, 3150, 3152, 3165
Zero-point energy: 575.4 kJ/mol
Entropy at 298.15 K (vibrations below 60 cm^-1 counted as 60): 492.7 J/(mol K)
Rotational constants (GHz): 1.389, 0.569, 0.496

OCC[C@H]1CCc2ccoc2N1, C9H13NO2

Frequencies (harmonic, cm-1): 55, 71, 155, 177, 227, 266, 296, 312, 383, 410, 464, 501, 552, 605, 610, 670, 679, 718, 740, 818, 832, 854, 883, 907, 919, 934, 987, 1017, 1045, 1054, 1094, 1119, 1135, 1151, 1175, 1210, 1226, 1247, 1275, 1276, 1298, 1333, 1354, 1386, 1388, 1389, 1404, 1440, 1465, 1479, 1483, 1501, 1512, 1528, 1560, 1700, 2970, 3008, 3029, 3030, 3045, 3075, 3077, 3090, 3099, 3255, 3300, 3523, 3716
Zero-point energy: 565.1 kJ/mol
Entropy at 298.15 K (vibrations below 60 cm^-1 counted as 60): 417.9 J/(mol K)
Rotational constants (GHz): 1.923, 0.625, 0.522